## Heats of reaction, computed (gas phase, 298.15 K, ±3 kJ/mol)

reaction: heat of reaction (kJ/mol); ΔG (kJ/mol); log10 K
CC(C)c1ccc(CO)nc1 = CC(C)c1ccc(C=O)nc1 + [H][H]: 72; 36; -6.2
CC(C)c1ccc(Cc2ccccc2)cn1 + ClCl = CC(C)c1ccc(Cc2ccccc2Cl)cn1 + Cl: -126; -122; 21.3
CC(C)c1ccc(Cl)nc1 + C = CC + CCc1ccc(Cl)nc1: 17; 12; -2.0
CC(C)c1ccc(F)nc1 + C = CCC + Cc1ccc(F)nc1: 16; 6; -1.1
CC(C)c1ccc(N(C)C)nc1 + O[N+](=O)[O-] = CC(C)c1ccc(N(C)C)nc1[N+](=O)[O-] + O: -122; -117; 20.5
CC(C)c1ccc(S(C)(=O)=O)cn1 + ClCl = CC(C)(Cl)c1ccc(S(C)(=O)=O)cn1 + Cl: -129; -124; 21.7
CC(C)c1ccc(S)cn1 + ClCl = CC(C)(Cl)c1ccc(S)cn1 + Cl: -130; -125; 21.8